Bond dissociation enthalpies, computed (isolated molecules, 298.15 K, machine-learned potential, ±2 kJ/mol)

Cc1ccc([SiH2]OC[N+](=O)[O-])cc1:

bond: radicals formed | bond dissociation enthalpy (kJ/mol)
- C-C: methyl radical ([CH3]) + O=[N+]([O-])CO[SiH2]c1cc[c]cc1 | 433.1
- C-Si: Cc1cc[c]cc1 + O=[N+]([O-])CO[SiH2] | 435.7
- O-Si: Cc1ccc([SiH2])cc1 + [O]C[N+](=O)[O-] | 489.5
- C-O: Cc1ccc([SiH2][O])cc1 + [CH2][N+](=O)[O-] | 413.3
- C-H: [CH2]c1ccc([SiH2]OC[N+](=O)[O-])cc1 + hydrogen atom ([H]) | 375.0
- C-H: Cc1[c]cc([SiH2]OC[N+](=O)[O-])cc1 + hydrogen atom ([H]) | 470.4
- C-H: Cc1c[c]c([SiH2]OC[N+](=O)[O-])cc1 + hydrogen atom ([H]) | 465.1
- Si-H: Cc1ccc([SiH]OC[N+](=O)[O-])cc1 + hydrogen atom ([H]) | 393.9
- C-H: Cc1ccc([SiH2]O[CH][N+](=O)[O-])cc1 + hydrogen atom ([H]) | 372.5
- C-N: [CH2]O[SiH2]c1ccc(C)cc1 + O=[N+][O-] | 255.7

ClC[SiH2]OCCc1ccccc1:

- C-Cl: chlorine atom ([Cl]) + [CH2][SiH2]OCCc1ccccc1 | 339.4
- C-Si: [CH2]Cl + [SiH2]OCCc1ccccc1 | 368.5
- O-Si: [SiH2]CCl + [O]CCc1ccccc1 | 491.6
- C-O: [O][SiH2]CCl + [CH2]Cc1ccccc1 | 416.5
- C-C: [CH2]O[SiH2]CCl + benzyl radical ([CH2]c1ccccc1) | 325.5
- C-C: [CH2]CO[SiH2]CCl + phenyl radical ([c]1ccccc1) | 442.4
- C-H: Cl[CH][SiH2]OCCc1ccccc1 + hydrogen atom ([H]) | 395.0
- Si-H: ClC[SiH]OCCc1ccccc1 + hydrogen atom ([H]) | 392.7
- C-H: ClC[SiH2]O[CH]Cc1ccccc1 + hydrogen atom ([H]) | 402.9
- C-H: ClC[SiH2]OC[CH]c1ccccc1 + hydrogen atom ([H]) | 381.4
- C-H: ClC[SiH2]OCCc1[c]cccc1 + hydrogen atom ([H]) | 472.3
- C-H: ClC[SiH2]OCCc1c[c]ccc1 + hydrogen atom ([H]) | 471.2
- C-H: ClC[SiH2]OCCc1cc[c]cc1 + hydrogen atom ([H]) | 473.3

Clc1ccc(CO[SiH2]c2ccc(Cl)cc2)cc1:

- C-Cl: chlorine atom ([Cl]) + Clc1ccc([SiH2]OCc2cc[c]cc2)cc1 | 408.7
- C-C: Clc1cc[c]cc1 + [CH2]O[SiH2]c1ccc(Cl)cc1 | 430.2
- C-O: [CH2]c1ccc(Cl)cc1 + [O][SiH2]c1ccc(Cl)cc1 | 358.4
- O-Si: [O]Cc1ccc(Cl)cc1 + [SiH2]c1ccc(Cl)cc1 | 484.9
- C-Si: [SiH2]OCc1ccc(Cl)cc1 + Clc1cc[c]cc1 | 439.6
- C-Cl: Clc1ccc(CO[SiH2]c2cc[c]cc2)cc1 + chlorine atom ([Cl]) | 406.6
- C-H: Clc1[c]cc(CO[SiH2]c2ccc(Cl)cc2)cc1 + hydrogen atom ([H]) | 479.0
- C-H: Clc1c[c]c(CO[SiH2]c2ccc(Cl)cc2)cc1 + hydrogen atom ([H]) | 472.7
- C-H: Clc1ccc([CH]O[SiH2]c2ccc(Cl)cc2)cc1 + hydrogen atom ([H]) | 356.7
- Si-H: Clc1ccc(CO[SiH]c2ccc(Cl)cc2)cc1 + hydrogen atom ([H]) | 392.6
- C-H: Clc1c[c]c([SiH2]OCc2ccc(Cl)cc2)cc1 + hydrogen atom ([H]) | 466.4
- C-H: Clc1[c]cc([SiH2]OCc2ccc(Cl)cc2)cc1 + hydrogen atom ([H]) | 477.4